Bonds broken and formed (computed, gas phase, 298.15 K, bond dissociation enthalpies in kcal/mol, ±0.5 kcal/mol)

Fc1nc(C(F)F)ns1 + chlorine (ClCl) -> Fc1nc(Cl)ns1 + FC(F)Cl; broken C-C in Fc1nc(C(F)F)ns1 104.4, Cl-Cl in chlorine (ClCl) 57.8; formed C-Cl in Fc1nc(Cl)ns1 95.1, C-Cl in FC(F)Cl 86.2; ΔH 162.2 - 181.3 = -19.1 kcal/mol

Fc1nc(Cl)ns1 + ammonia (N) -> Nc1nc(Cl)ns1 + hydrogen fluoride (F); broken C-F in Fc1nc(Cl)ns1 123.8, N-H in ammonia (N) 107.2; formed C-N in Nc1nc(Cl)ns1 110.3, F-H in hydrogen fluoride (F) 136.3; ΔH 231.0 - 246.6 = -15.6 kcal/mol